Calculated positions (nm) and forces (kJ/mol/nm, ±9), a distorted molecule. Atoms in the order of the SMILES, hydrogens last

## C[S@@](=O)/C=C/[C@@H](O)C=O

Energy above the relaxed shape: 427.7 kJ/mol

{"atoms": ["C", "S", "O", "C", "C", "C", "O", "C", "O", "H", "H", "H", "H", "H", "H", "H", "H"],
 "positions": [[0.109, -0.1516, -0.2444], [0.1778, -0.1261, -0.0766], [0.2628, -0.012, -0.0854], [0.0297, -0.079, -0.007], [0.0041, 0.062, 0.0307], [-0.1232, 0.1142, 0.1016], [-0.2059, 0.0016, 0.0773], [-0.0919, 0.143, 0.2425], [-0.1679, 0.1106, 0.3196], [0.1849, -0.1839, -0.2996], [0.0832, -0.0569, -0.2923], [0.0491, -0.2175, -0.2695], [-0.0594, -0.1368, -0.01], [0.0986, 0.1249, 0.0289], [-0.1467, 0.2206, 0.0368], [-0.2493, 0.0015, 0.1972], [0.0035, 0.2015, 0.2516]],
 "forces": [[3401.0, 6922.0, 2579.0], [-1451.0, -2792.0, -750.0], [1801.0, 2287.0, -203.0], [-2537.0, 6051.0, 1573.0], [3288.0, -2872.0, -262.0], [2007.0, -622.0, -5801.0], [-2939.0, 1796.0, 6276.0], [4344.0, 2847.0, -5579.0], [-4479.0, -2310.0, 6324.0], [4006.0, -985.0, -1938.0], [-231.0, 197.0, 629.0], [-6469.0, -5980.0, -822.0], [-159.0, -985.0, 34.0], [-1247.0, -493.0, -110.0], [25.0, -2503.0, 1895.0], [1160.0, -305.0, -4571.0], [-520.0, -252.0, 728.0]]}